Tautomeric equilibria, calculated (isolated molecules, 298.15 K, ±0.6 kcal/mol):

tautomer A	tautomer B	ΔH (A to B) (kcal/mol)	ΔG (A to B) (kcal/mol)	B at equilibrium (%)
N#CCC(=O)c1cccc(C=O)c1	N#CC=C(O)c1cccc(C=O)c1	2.7	2.8	<1
CNC(=O)CN(C)C	CN=C(O)CN(C)C	13.0	13.3	<1
CNC(=O)CN(C)C	CNC(O)=CN(C)C	21.9	22.5	<1
O=C(O)C1CSC(S)([N+](=O)[O-])C1	O=[N+]([O-])C1(S)CC(=C(O)O)CS1	21.9	22.5	<1
C=CCC(=O)c1cccc(C=O)c1	CC=CC(=O)c1cccc(C=O)c1	-4.0	-4.4	>99
C=CCC(=O)c1cccc(C=O)c1	C=CC=C(O)c1cccc(C=O)c1	5.3	5.3	<1
CC(=O)CNC(=O)c1cccc(OC(C)=O)c1	CC(=O)CN=C(O)c1cccc(OC(C)=O)c1	13.3	14.5	<1
CC(=O)CNC(=O)c1cccc(OC(C)=O)c1	C=C(O)Oc1cccc(C(=O)NC=C(C)O)c1	31.7	33.7	<1
CC(=O)CNC(=O)c1cccc(OC(C)=O)c1	C=C(O)CNC(=O)c1cccc(OC(C)=O)c1	10.7	12.4	<1
CC(=O)CNC(=O)c1cccc(OC(C)=O)c1	CC(=O)Oc1cccc(C(O)=NC=C(C)O)c1	17.3	18.3	<1
O=[N+]([O-])C1CCCC([N+](=O)[O-])O1	[O-][N+](O)=C1CCCC(=[N+]([O-])O)O1	29.0	28.1	<1
O=[N+]([O-])C1CCCC([N+](=O)[O-])O1	O=[N+]([O-])C1CCCC(=[N+]([O-])O)O1	13.9	13.7	<1